**Computed binding of pairs of molecules (isolated molecules, best geometry found, against the relaxed molecules far apart, machine-learned potential, ±0.4 kJ/mol)**

| pair | binding energy (kJ/mol) |
| --- | --- |
| Nc1ccco1 with hydrogen bromide, Br | 20 |